Computed acidities (isolated molecules, 298.15 K, machine-learned potential, ±2 kJ/mol):

**CC(=O)CCC(C)C**

{"ion_formed": "CC(=O)[CH-]CC(C)C", "atom": "C", "deprotonation_enthalpy_kj_per_mol": 1526.6}
{"ion_formed": "[CH2-]C(=O)CCC(C)C", "atom": "C", "deprotonation_enthalpy_kj_per_mol": 1537.6}

**CC(=O)CCC(C)C(C)=O**

{"ion_formed": "CC(=O)[CH-]CC(C)C(C)=O", "atom": "C", "deprotonation_enthalpy_kj_per_mol": 1498.5}
{"ion_formed": "[CH2-]C(=O)CCC(C)C(C)=O", "atom": "C", "deprotonation_enthalpy_kj_per_mol": 1504.0}
{"ion_formed": "CC(=O)CC[C-](C)C(C)=O", "atom": "C", "deprotonation_enthalpy_kj_per_mol": 1516.3}
{"ion_formed": "[CH2-]C(=O)C(C)CCC(C)=O", "atom": "C", "deprotonation_enthalpy_kj_per_mol": 1517.3}

**CC(=O)CCC(C)C(C)C**

{"ion_formed": "CC(=O)[CH-]CC(C)C(C)C", "atom": "C", "deprotonation_enthalpy_kj_per_mol": 1522.8}
{"ion_formed": "[CH2-]C(=O)CCC(C)C(C)C", "atom": "C", "deprotonation_enthalpy_kj_per_mol": 1534.6}

**CC(=O)CCC(C)C(N)=O**

{"ion_formed": "CC(=O)[CH-]CC(C)C(N)=O", "atom": "C", "deprotonation_enthalpy_kj_per_mol": 1463.1}
{"ion_formed": "[CH2-]C(=O)CCC(C)C(N)=O", "atom": "C", "deprotonation_enthalpy_kj_per_mol": 1467.4}
{"ion_formed": "CC(=O)CCC(C)C([NH-])=O", "atom": "N", "deprotonation_enthalpy_kj_per_mol": 1480.1}
{"ion_formed": "CC(=O)CC[C-](C)C(N)=O", "atom": "C", "deprotonation_enthalpy_kj_per_mol": 1553.4}